## Computed enthalpies of isomers (isolated molecules, 298.15 K)

### C9H14F3NO (±0.2 kcal/mol)

isomer	relative enthalpy (kcal/mol)
FC(F)(F)[C@]12CCCC[C@H]1CNCO2	0.4
FC(F)(F)[C@]12CCCC[C@@H]1CNCO2	0.0

### C9H14F3NO2S (±0.7 kcal/mol)

isomer	relative enthalpy (kcal/mol)
CC(=O)[C@H]1CCCNCS[C@@H]1OC(F)(F)F	15.3
CCO[C@H]1CS[C@H]2CN[C@H](OC(F)(F)F)[C@@H]12	9.8
C[C@H]1CO[C@@H](OC(F)(F)F)C[C@H]2SCN[C@H]12	7.9
C[C@H](OC(F)(F)F)O[C@]12CCS[C@H]1CCN2	0.0

### C9H17NO2 (±0.2 kcal/mol)

isomer	relative enthalpy (kcal/mol)
CC(C)(C)[C@H]1C[C@H](C(N)=O)CO1	0.3
CC(C)(C)[C@H]1C[C@@H](C(N)=O)CO1	0.0

### C6H9FO (±0.4 kcal/mol)

isomer	relative enthalpy (kcal/mol)
OC[C@H]1C=C(CF)C1	46.8
C=C[C@H]1C[C@H](F)CO1	28.4
C=CCC[C@H](F)C=O	28.2
O=C1CCC(F)CC1	0.0

### C11H12N2O3 (±0.3 kcal/mol)

isomer	relative enthalpy (kcal/mol)
CC(=O)NC/C=C\c1ccc([N+](=O)[O-])cc1	1.6
CC(=O)NC/C=C/c1ccc([N+](=O)[O-])cc1	0.0

### C2H3ClFNO2 (±0.3 kcal/mol)

isomer	relative enthalpy (kcal/mol)
O=[N+]([O-])[C@H](Cl)CF	52.5
O=[N+]([O-])C[C@H](F)Cl	47.4
O=C(O)[C@H](Cl)NF	21.3
O=C(O)N(F)CCl	18.1
O=C(O)[C@H](F)NCl	0.0

### C11H15F3N2O6S (±0.3 kcal/mol)

isomer	relative enthalpy (kcal/mol)
CN(C)CO[C@H]1C[C@@H](OC(F)(F)F)Oc2cc(S(N)(=O)=O)oc21	0.1
CN(C)CO[C@H]1C[C@H](OC(F)(F)F)Oc2cc(S(N)(=O)=O)oc21	0.0

### C15H17N3S (±0.8 kcal/mol)

isomer	relative enthalpy (kcal/mol)
CNc1ccc(C#CN2CCC[C@H](C#N)CS2)cc1	53.8
Sc1[nH]c(C#Cc2cn[nH]c2)cc1CC1CCCC1	38.9
c1cnnc(NCc2cccc3c2SCCCC3)c1	10.4
C(=N\c1cccc2ncncc12)/[C@H]1CCCCCS1	0.0